## Electron affinities of radicals, calculated (gas phase, 298.15 K, ±0.018 eV)

| radical | anion | electron affinity (eV) |
| --- | --- | --- |
| [CH2]S(=O)(=O)c1ccc(C#CC)cc1 | [CH2-]S(=O)(=O)c1ccc(C#CC)cc1 | 2.432 |
| CCC([NH])CN | CCC([NH-])CN | 1.069 |
| CCC(N)C[NH] | CCC(N)C[NH-] | 0.970 |